Calculated geometry (gas phase, Å, at the energy minimum)

24
C12H10ClN
C -1.0429 1.2075 -0.3200
H 0.0611 2.4632 -2.5506
H -3.3109 2.5816 -0.1171
C -0.3697 3.1545 -1.8314
C -0.1196 -2.7567 1.3412
H -1.8293 0.7803 0.2915
H 2.5581 -0.4809 -0.2522
Cl 1.0091 3.8326 -0.9007
H 0.9291 1.0268 -1.0122
C -2.5668 3.0545 -0.7429
C -0.4893 -1.5621 0.7499
H -1.5349 -1.2913 0.7250
H 3.2291 -2.6125 0.8011
C 0.4686 -0.7173 0.1739
N 1.9186 -5.3707 2.4808
H -2.8222 4.0007 -1.1978
C 0.1302 0.5645 -0.4448
C 1.2256 -3.1368 1.3646
H -0.8208 3.9885 -2.3576
C 1.6091 -4.3729 1.9804
C -1.3676 2.4849 -0.9410
C 2.1913 -2.3142 0.7848
H -0.8642 -3.4038 1.7813
C 1.8083 -1.1203 0.1939

Structure: C=C(/C=C/c1ccc(C#N)cc1)CCl

24
C12H10ClN
C -1.0093 -0.8543 1.8664
H -1.0475 0.8727 -1.7520
C -0.9480 1.4852 2.4800
N -3.3240 -0.2123 4.4188
C -0.0271 -0.6300 0.9162
H 0.3445 -1.4521 0.3209
H 2.5211 0.6795 -2.0901
C 0.5005 0.6514 0.7258
C 1.1049 -1.5180 -3.0106
H 2.3687 1.5497 0.0756
H -1.4117 -1.8457 2.0159
C 0.6087 -0.3402 -2.2362
H -1.4007 -0.5987 -2.8190
C 1.5600 0.9127 -0.2645
C -1.4798 0.2061 2.6457
H 0.4604 2.6864 1.4080
H 0.3094 -1.9872 -3.5795
H 1.9227 -1.2470 -3.6741
C -0.6844 -0.0034 -2.2699
H -1.3072 2.2989 3.0927
C 1.6268 0.4483 -1.5201
C -2.4997 -0.0246 3.6269
Cl 1.7691 -2.7737 -1.9091
C 0.0426 1.6964 1.5324

Structure: C=C(/C=C\c1ccc(C#N)cc1)CCl

27
C13H11NO2
H -1.5875 0.7669 1.2167
H -1.6534 2.1736 -0.3713
C -0.1204 -0.0977 -0.0395
H -2.1140 0.0237 3.4415
C -0.8304 0.0033 1.0960
H -1.8092 3.5502 -2.3940
O 0.2525 -1.8942 2.0328
C -1.0780 1.8969 -1.2427
H 1.4926 -4.1095 2.2154
C -1.1689 2.6805 -2.3785
C 1.2147 -2.1381 2.9733
C 2.0975 -3.2533 2.5035
C 0.4893 0.4550 -2.3572
O 1.3256 -1.5345 3.9999
H 2.6516 -2.9279 1.6249
C 0.4066 1.2320 -3.5019
N -0.5851 3.8211 -5.6437
C -0.5156 3.1638 -4.6924
H 0.6096 -0.8934 -0.1168
H 0.9807 0.9800 -4.3813
H 1.1343 -0.4133 -2.3474
C -0.6731 -0.8778 2.2371
H -1.2451 -1.4333 4.1966
C -1.3866 -0.7692 3.3610
H 2.7873 -3.5223 3.2947
C -0.2491 0.7674 -1.2108
C -0.4261 2.3502 -3.5161

Structure: C=C(/C=C/c1ccc(C#N)cc1)OC(C)=O